**Vibrations (computed, gas phase, harmonic)**

**CN(c1ccccc1)c1ccccc1, C13H13N**

Harmonic vibrations (cm^-1): 38, 50, 90, 113, 218, 236, 268, 321, 341, 404, 416, 421, 466, 525, 577, 602, 625, 626, 706, 710, 735, 766, 783, 837, 851, 879, 901, 927, 979, 986, 995, 1002, 1011, 1018, 1046, 1050, 1093, 1102, 1119, 1146, 1159, 1171, 1174, 1193, 1206, 1288, 1301, 1333, 1351, 1370, 1376, 1462, 1482, 1494, 1501, 1520, 1537, 1538, 1624, 1634, 1644, 1656, 2986, 3091, 3149, 3180, 3180, 3185, 3187, 3195, 3200, 3200, 3208, 3209, 3219
Zero-point energy: 6.149 eV
Entropy at 298.15 K (vibrations below 60 cm^-1 counted as 60): 444.0 J/(mol K)
Rotational constants (GHz): 1.589, 0.434, 0.376

**CC(=O)NCC[C@H](Cl)Br, C5H9BrClNO**

Harmonic vibrations (cm^-1): 30, 37, 52, 69, 152, 165, 215, 242, 302, 382, 402, 415, 497, 622, 640, 654, 747, 830, 915, 931, 1010, 1060, 1077, 1107, 1144, 1197, 1226, 1279, 1302, 1333, 1383, 1406, 1412, 1478, 1480, 1482, 1495, 1552, 1747, 3058, 3064, 3074, 3118, 3135, 3142, 3151, 3157, 3666
Zero-point energy: 3.845 eV
Entropy at 298.15 K (vibrations below 60 cm^-1 counted as 60): 449.5 J/(mol K)
Rotational constants (GHz): 1.485, 0.447, 0.391

**COP(=O)(OC)OC[C@H](O)CSC, C6H15O5PS**

Harmonic vibrations (cm^-1): 20, 29, 39, 58, 71, 90, 102, 117, 140, 162, 179, 203, 213, 248, 258, 296, 361, 383, 391, 418, 448, 516, 526, 636, 689, 726, 758, 789, 825, 864, 890, 933, 956, 976, 1009, 1078, 1100, 1120, 1131, 1155, 1192, 1193, 1193, 1218, 1220, 1257, 1272, 1312, 1350, 1362, 1380, 1409, 1467, 1476, 1483, 1486, 1487, 1493, 1498, 1509, 1510, 1517, 1518, 3043, 3048, 3056, 3060, 3063, 3078, 3120, 3130, 3141, 3145, 3147, 3148, 3173, 3176, 3617
Zero-point energy: 6.190 eV
Entropy at 298.15 K (vibrations below 60 cm^-1 counted as 60): 554.3 J/(mol K)
Rotational constants (GHz): 1.127, 0.359, 0.314